Calculated bond dissociation enthalpy by substituent (isolated molecules, 298.15 K, from a machine-learned potential, ±2 kJ/mol):

substituent	molecule	product	bond dissociation enthalpy (kJ/mol)
vinyl	C=CC(C)CCS	C=C[CH]C + [CH2]CS	307
phenyl	CC(CCS)c1ccccc1	C[CH]c1ccccc1 + [CH2]CS	320
ethynyl	C#CC(C)CCS	C#C[CH]C + [CH2]CS	323
formyl	CC(C=O)CCS	C[CH]C=O + [CH2]CS	327
acetyl	CC(=O)C(C)CCS	C[CH]C(C)=O + [CH2]CS	332
dimethylamino	CC(CCS)N(C)C	C[CH]N(C)C + [CH2]CS	338
cyano	CC(C#N)CCS	C[CH]C#N + [CH2]CS	339
carboxy	CC(CCS)C(=O)O	C[CH]C(=O)O + [CH2]CS	340
methoxycarbonyl	COC(=O)C(C)CCS	C[CH]C(=O)OC + [CH2]CS	342
methylthio	CSC(C)CCS	C[CH]SC + [CH2]CS	342
amino	CC(N)CCS	C[CH]N + [CH2]CS	344
acetamido	CC(=O)NC(C)CCS	C[CH]NC(C)=O + [CH2]CS	345
mercapto	CC(S)CCS	C[CH]S + [CH2]CS	348
carbamoyl	CC(CCS)C(N)=O	C[CH]C(N)=O + [CH2]CS	348
nitroamino	CC(CCS)N[N+](=O)[O-]	C[CH]N[N+](=O)[O-] + [CH2]CS	349
tert-butyl	CC(CCS)C(C)(C)C	C[CH]C(C)(C)C + [CH2]CS	354
methoxy	COC(C)CCS	C[CH]OC + [CH2]CS	356
isopropyl	CC(C)C(C)CCS	C[CH]C(C)C + [CH2]CS	358
cyclopropyl	CC(CCS)C1CC1	C[CH]C1CC1 + [CH2]CS	359
hydroxy	CC(O)CCS	C[CH]O + [CH2]CS	360
ethyl	CCC(C)CCS	C[CH]CC + [CH2]CS	361
phosphono	CC(CCS)P(=O)(O)O	C[CH]P(=O)(O)O + [CH2]CS	362
methyl	CC(C)CCS	C[CH]C + [CH2]CS	362
nitro	CC(CCS)[N+](=O)[O-]	C[CH][N+](=O)[O-] + [CH2]CS	363
hydroxymethyl	CC(CO)CCS	C[CH]CO + [CH2]CS	364
aminomethyl	CC(CN)CCS	C[CH]CN + [CH2]CS	364
benzyl	CC(CCS)Cc1ccccc1	C[CH]Cc1ccccc1 + [CH2]CS	366
H	CCCCS	[CH2]C + [CH2]CS	367
chloro	CC(Cl)CCS	C[CH]Cl + [CH2]CS	368
trifluoromethyl	CC(CCS)C(F)(F)F	C[CH]C(F)(F)F + [CH2]CS	371
methylsulfonyl	CC(CCS)S(C)(=O)=O	C[CH]S(C)(=O)=O + [CH2]CS	372
bromo	CC(Br)CCS	C[CH]Br + [CH2]CS	373
acetoxy	CC(=O)OC(C)CCS	C[CH]OC(C)=O + [CH2]CS	373
fluoro	CC(F)CCS	C[CH]F + [CH2]CS	379
methylsulfonyloxy	CC(CCS)OS(C)(=O)=O	C[CH]OS(C)(=O)=O + [CH2]CS	379

substituent	molecule	product	bond dissociation enthalpy (kJ/mol)
methoxy	COCN(C)C(=O)CF	COCN(C)C(=O)[CH]F + [H]	394
tert-butyl	CN(CC(C)(C)C)C(=O)CF	CN(CC(C)(C)C)C(=O)[CH]F + [H]	395
acetamido	CC(=O)NCN(C)C(=O)CF	CC(=O)NCN(C)C(=O)[CH]F + [H]	395
mercapto	CN(CS)C(=O)CF	CN(CS)C(=O)[CH]F + [H]	396
hydroxy	CN(CO)C(=O)CF	CN(CO)C(=O)[CH]F + [H]	396
carboxy	CN(CC(=O)O)C(=O)CF	CN(CC(=O)O)C(=O)[CH]F + [H]	396
carbamoyl	CN(CC(N)=O)C(=O)CF	CN(CC(N)=O)C(=O)[CH]F + [H]	396
methylsulfonyl	CN(CS(C)(=O)=O)C(=O)CF	CN(CS(C)(=O)=O)C(=O)[CH]F + [H]	396
trifluoromethyl	CN(CC(F)(F)F)C(=O)CF	CN(CC(F)(F)F)C(=O)[CH]F + [H]	396
vinyl	C=CCN(C)C(=O)CF	C=CCN(C)C(=O)[CH]F + [H]	397
4-fluorophenyl	CN(Cc1ccc(F)cc1)C(=O)CF	CN(Cc1ccc(F)cc1)C(=O)[CH]F + [H]	397
hydroxymethyl	CN(CCO)C(=O)CF	CN(CCO)C(=O)[CH]F + [H]	397
methyl	CCN(C)C(=O)CF	CCN(C)C(=O)[CH]F + [H]	397
phenyl	CN(Cc1ccccc1)C(=O)CF	CN(Cc1ccccc1)C(=O)[CH]F + [H]	397
dimethylamino	CN(C)CN(C)C(=O)CF	CN(C)CN(C)C(=O)[CH]F + [H]	397
cyano	CN(CC#N)C(=O)CF	CN(CC#N)C(=O)[CH]F + [H]	397
H	CN(C)C(=O)CF	CN(C)C(=O)[CH]F + [H]	397
cyclopropyl	CN(CC1CC1)C(=O)CF	CN(CC1CC1)C(=O)[CH]F + [H]	397
bromo	CN(CBr)C(=O)CF	CN(CBr)C(=O)[CH]F + [H]	397
isopropyl	CC(C)CN(C)C(=O)CF	CC(C)CN(C)C(=O)[CH]F + [H]	397
ethynyl	C#CCN(C)C(=O)CF	C#CCN(C)C(=O)[CH]F + [H]	397
nitro	CN(C[N+](=O)[O-])C(=O)CF	CN(C[N+](=O)[O-])C(=O)[CH]F + [H]	397
chloro	CN(CCl)C(=O)CF	CN(CCl)C(=O)[CH]F + [H]	397
amino	CN(CN)C(=O)CF	CN(CN)C(=O)[CH]F + [H]	398
acetyl	CC(=O)CN(C)C(=O)CF	CC(=O)CN(C)C(=O)[CH]F + [H]	398
methoxycarbonyl	COC(=O)CN(C)C(=O)CF	COC(=O)CN(C)C(=O)[CH]F + [H]	398
formyl	CN(CC=O)C(=O)CF	CN(CC=O)C(=O)[CH]F + [H]	398
methylthio	CSCN(C)C(=O)CF	CSCN(C)C(=O)[CH]F + [H]	398
fluoro	CN(CF)C(=O)CF	CN(CF)C(=O)[CH]F + [H]	399
acetoxy	CC(=O)OCN(C)C(=O)CF	CC(=O)OCN(C)C(=O)[CH]F + [H]	399
ethyl	CCCN(C)C(=O)CF	CCCN(C)C(=O)[CH]F + [H]	400
benzyl	CN(CCc1ccccc1)C(=O)CF	CN(CCc1ccccc1)C(=O)[CH]F + [H]	400
aminomethyl	CN(CCN)C(=O)CF	CN(CCN)C(=O)[CH]F + [H]	400

substituent	molecule	product	bond dissociation enthalpy (kJ/mol)
H	CSc1ccncc1	CSc1[c]cncc1 + [H]	472
isopropyl	CSc1ccnc(C(C)C)c1	CSc1[c]cnc(C(C)C)c1 + [H]	473
ethyl	CCc1cc(SC)ccn1	CCc1cc(SC)[c]cn1 + [H]	473
tert-butyl	CSc1ccnc(C(C)(C)C)c1	CSc1[c]cnc(C(C)(C)C)c1 + [H]	473
aminomethyl	CSc1ccnc(CN)c1	CSc1[c]cnc(CN)c1 + [H]	474
vinyl	C=Cc1cc(SC)ccn1	C=Cc1cc(SC)[c]cn1 + [H]	474
phenyl	CSc1ccnc(-c2ccccc2)c1	CSc1[c]cnc(-c2ccccc2)c1 + [H]	474
ethynyl	C#Cc1cc(SC)ccn1	C#Cc1cc(SC)[c]cn1 + [H]	474
cyclopropyl	CSc1ccnc(C2CC2)c1	CSc1[c]cnc(C2CC2)c1 + [H]	474
benzyl	CSc1ccnc(Cc2ccccc2)c1	CSc1[c]cnc(Cc2ccccc2)c1 + [H]	474
methoxycarbonyl	COC(=O)c1cc(SC)ccn1	COC(=O)c1cc(SC)[c]cn1 + [H]	475
trifluoromethyl	CSc1ccnc(C(F)(F)F)c1	CSc1[c]cnc(C(F)(F)F)c1 + [H]	475
cyano	CSc1ccnc(C#N)c1	CSc1[c]cnc(C#N)c1 + [H]	475
formyl	CSc1ccnc(C=O)c1	CSc1[c]cnc(C=O)c1 + [H]	476
acetyl	CSc1ccnc(C(C)=O)c1	CSc1[c]cnc(C(C)=O)c1 + [H]	476
hydroxymethyl	CSc1ccnc(CO)c1	CSc1[c]cnc(CO)c1 + [H]	476
mercapto	CSc1ccnc(S)c1	CSc1[c]cnc(S)c1 + [H]	477
bromo	CSc1ccnc(Br)c1	CSc1[c]cnc(Br)c1 + [H]	477
carbamoyl	CSc1ccnc(C(N)=O)c1	CSc1[c]cnc(C(N)=O)c1 + [H]	477
methylthio	CSc1ccnc(SC)c1	CSc1[c]cnc(SC)c1 + [H]	477
methylsulfonyl	CSc1ccnc(S(C)(=O)=O)c1	CSc1[c]cnc(S(C)(=O)=O)c1 + [H]	477
chloro	CSc1ccnc(Cl)c1	CSc1[c]cnc(Cl)c1 + [H]	477
amino	CSc1ccnc(N)c1	CSc1[c]cnc(N)c1 + [H]	478
dimethylamino	CSc1ccnc(N(C)C)c1	CSc1[c]cnc(N(C)C)c1 + [H]	478
nitro	CSc1ccnc([N+](=O)[O-])c1	CSc1[c]cnc([N+](=O)[O-])c1 + [H]	478
carboxy	CSc1ccnc(C(=O)O)c1	CSc1[c]cnc(C(=O)O)c1 + [H]	478
fluoro	CSc1ccnc(F)c1	CSc1[c]cnc(F)c1 + [H]	480
methoxy	COc1cc(SC)ccn1	COc1cc(SC)[c]cn1 + [H]	480
hydroxy	CSc1ccnc(O)c1	CSc1[c]cnc(O)c1 + [H]	480
acetoxy	CSc1ccnc(OC(C)=O)c1	CSc1[c]cnc(OC(C)=O)c1 + [H]	481
acetamido	CSc1ccnc(NC(C)=O)c1	CSc1[c]cnc(NC(C)=O)c1 + [H]	481